Conformers, calculated (isolated molecules, atoms numbered as in the SMILES, hydrogens last, ±0.4 kJ/mol):

COc1c(/N=C\c2nnsn2)cc(C(=O)O)nc1Br:

| conformer | shape | ΔE (kJ/mol) |
| --- | --- | --- |
| 1 | C1-O2-C3-C4 89°; C3-C4-N5-C6 70°; N5-C6-C7-N8 -170°; C12-C13-C14-O15 1°; C13-C14-O16-H25 0°; hydrogen bond O16-H···N17 2.00 Å | 0.0 |
| 2 | C1-O2-C3-C4 92°; C3-C4-N5-C6 65°; N5-C6-C7-N8 18°; C12-C13-C14-O15 0°; C13-C14-O16-H25 0°; hydrogen bond O16-H···N17 2.00 Å | 1.5 |
| 3 | C1-O2-C3-C4 91°; C3-C4-N5-C6 70°; N5-C6-C7-N8 -170°; C12-C13-C14-O15 0°; C13-C14-O16-H25 -180° | 13.7 |

COc1c(NC(=O)c2ccccc2)ccc([C@@H](N)NO)c1N:

| conformer | shape | ΔE (kJ/mol) |
| --- | --- | --- |
| 1 | C1-O2-C3-C4 97°; C3-C4-N5-C6 179°; C4-N5-C6-O7 0°; N5-C6-C8-C9 156°; C15-C16-C17-N18 130°; hydrogen bond N22-H···N18 2.10 Å | 0.0 |
| 2 | C1-O2-C3-C4 95°; C3-C4-N5-C6 -178°; C4-N5-C6-O7 0°; N5-C6-C8-C9 -23°; C15-C16-C17-N18 -4° | 4.5 |
| 3 | C1-O2-C3-C4 -91°; C3-C4-N5-C6 174°; C4-N5-C6-O7 1°; N5-C6-C8-C9 -159°; C15-C16-C17-N18 -3°; hydrogen bond O20-H···N18 2.09 Å | 6.6 |
| 4 | C1-O2-C3-C4 -99°; C3-C4-N5-C6 173°; C4-N5-C6-O7 -4°; N5-C6-C8-C9 158°; C15-C16-C17-N18 145°; hydrogen bond N22-H···N18 2.26 Å | 20.4 |
| 5 | C1-O2-C3-C4 -94°; C3-C4-N5-C6 179°; C4-N5-C6-O7 -1°; N5-C6-C8-C9 24°; C15-C16-C17-N18 -14° | 29.9 |

COc1c(NC(=O)c2ccncn2)cnc2nocc12:

| conformer | shape | ΔE (kJ/mol) |
| --- | --- | --- |
| 1 | C1-O2-C3-C4 180°; C3-C4-N5-C6 -177°; C4-N5-C6-O7 0°; N5-C6-C8-C9 179°; hydrogen bond N5-H···N13 2.14 Å | 0.0 |
| 2 | C1-O2-C3-C4 20°; C3-C4-N5-C6 66°; C4-N5-C6-O7 -13°; N5-C6-C8-C9 179° | 10.5 |

COc1c(NC(=O)c2ncno2)cccc1C(=O)O:

| conformer | shape | ΔE (kJ/mol) |
| --- | --- | --- |
| 1 | C1-O2-C3-C4 95°; C3-C4-N5-C6 -174°; C4-N5-C6-O7 0°; N5-C6-C8-N9 -3°; C15-C16-C17-O18 -158° | 0.0 |
| 2 | C1-O2-C3-C4 90°; C3-C4-N5-C6 -174°; C4-N5-C6-O7 0°; N5-C6-C8-N9 -4°; C15-C16-C17-O18 -13° | 1.2 |
| 3 | C1-O2-C3-C4 -126°; C3-C4-N5-C6 177°; C4-N5-C6-O7 1°; N5-C6-C8-N9 1°; C15-C16-C17-O18 -156° | 3.3 |
| 4 | C1-O2-C3-C4 -100°; C3-C4-N5-C6 176°; C4-N5-C6-O7 1°; N5-C6-C8-N9 2°; C15-C16-C17-O18 9° | 3.7 |
| 5 | C1-O2-C3-C4 96°; C3-C4-N5-C6 -173°; C4-N5-C6-O7 -1°; N5-C6-C8-N9 176°; C15-C16-C17-O18 -159° | 10.6 |

COc1c(NO)ccc([Si](C)(C)C)c1/C=N/O:

| conformer | shape | ΔE (kJ/mol) |
| --- | --- | --- |
| 1 | C1-O2-C3-C4 86°; C3-C4-N5-O6 155°; C4-N5-O6-H22 124°; C8-C9-Si10-C11 -14°; C9-C14-C15-N16 24° | 0.0 |
| 2 | C1-O2-C3-C4 -101°; C3-C4-N5-O6 145°; C4-N5-O6-H22 124°; C8-C9-Si10-C11 -131°; C9-C14-C15-N16 35° | 2.1 |
| 3 | C1-O2-C3-C4 91°; C3-C4-N5-O6 64°; C4-N5-O6-H22 -83°; C8-C9-Si10-C11 16°; C9-C14-C15-N16 -34° | 7.0 |

COc1c(NO)ccc([Si](C)(C)C)c1/C=N\O:

| conformer | shape | ΔE (kJ/mol) |
| --- | --- | --- |
| 1 | C1-O2-C3-C4 89°; C3-C4-N5-O6 155°; C4-N5-O6-H22 123°; C8-C9-Si10-C11 5°; C9-C14-C15-N16 -86° | 0.0 |
| 2 | C1-O2-C3-C4 92°; C3-C4-N5-O6 155°; C4-N5-O6-H22 123°; C8-C9-Si10-C11 -76°; C9-C14-C15-N16 -69° | 2.1 |
| 3 | C1-O2-C3-C4 -96°; C3-C4-N5-O6 145°; C4-N5-O6-H22 124°; C8-C9-Si10-C11 110°; C9-C14-C15-N16 83° | 6.1 |
| 4 | C1-O2-C3-C4 145°; C3-C4-N5-O6 -151°; C4-N5-O6-H22 -123°; C8-C9-Si10-C11 120°; C9-C14-C15-N16 123° | 7.5 |